Enthalpies of homolysis (calculated, gas phase, 298.15 K, from a machine-learned potential, ±0.5 kcal/mol)

**O=C1OC(F)CC1CO**

bond: radicals formed | enthalpy of homolysis (kcal/mol)
- C-F: O=C1O[CH]CC1CO + [F] | 118.0
- O-H: [O]CC1CC(F)OC1=O + [H] | 107.1
- C-H: O=C1O[C](F)CC1CO + [H] | 102.4
- C-H: O=C1OC(F)[CH]C1CO + [H] | 101.8
- C-O: [CH2]C1CC(F)OC1=O + [OH] | 96.6
- C-H: O=C1OC(F)CC1[CH]O + [H] | 94.9
- C-H: O=C1OC(F)C[C]1CO + [H] | 94.4
- C-C: O=C1[CH]CC(F)O1 + [CH2]O | 84.1

**O=C1OC(F)CC1Cc1ccccc1**

- C-F: O=C1O[CH]CC1Cc1ccccc1 + [F] | 118.1
- C-H: O=C1OC(F)CC1Cc1cc[c]cc1 + [H] | 113.0
- C-H: O=C1OC(F)CC1Cc1c[c]ccc1 + [H] | 112.6
- C-H: O=C1OC(F)CC1Cc1[c]cccc1 + [H] | 112.3
- C-C: [CH2]C1CC(F)OC1=O + [c]1ccccc1 | 104.4
- C-H: O=C1O[C](F)CC1Cc1ccccc1 + [H] | 102.1
- C-H: O=C1OC(F)[CH]C1Cc1ccccc1 + [H] | 101.2
- C-H: O=C1OC(F)C[C]1Cc1ccccc1 + [H] | 91.9
- C-H: O=C1OC(F)CC1[CH]c1ccccc1 + [H] | 89.7
- C-C: O=C1[CH]CC(F)O1 + [CH2]c1ccccc1 | 74.3

**O=C1OC(F)CC1F**

- C-F: O=C1O[CH]CC1F + [F] | 117.3
- C-F: O=C1[CH]CC(F)O1 + [F] | 102.9
- C-H: O=C1OC(F)[CH]C1F + [H] | 102.8
- C-H: O=C1O[C](F)CC1F + [H] | 102.2
- C-H: O=C1OC(F)C[C]1F + [H] | 93.8

**O=C1OC(F)CC1[N+](=O)[O-]**

- C-F: O=C1O[CH]CC1[N+](=O)[O-] + [F] | 117.5
- C-H: O=C1O[C](F)CC1[N+](=O)[O-] + [H] | 103.2
- C-H: O=C1OC(F)[CH]C1[N+](=O)[O-] + [H] | 102.6
- C-H: O=C1OC(F)C[C]1[N+](=O)[O-] + [H] | 97.5
- C-N: O=C1[CH]CC(F)O1 + O=[N+][O-] | 49.7

**O=C1OC(F)CC1c1ccccc1**

- C-F: O=C1O[CH]CC1c1ccccc1 + [F] | 117.9
- C-H: O=C1OC(F)CC1c1cc[c]cc1 + [H] | 113.1
- C-H: O=C1OC(F)CC1c1c[c]ccc1 + [H] | 112.9
- C-H: O=C1OC(F)CC1c1[c]cccc1 + [H] | 112.3
- C-H: O=C1O[C](F)CC1c1ccccc1 + [H] | 102.0
- C-H: O=C1OC(F)[CH]C1c1ccccc1 + [H] | 101.0
- C-C: O=C1[CH]CC(F)O1 + [c]1ccccc1 | 97.2
- C-H: O=C1OC(F)C[C]1c1ccccc1 + [H] | 81.9

**O=C1OC(O)CC1CO**

- O-H: [O]C1CC(CO)C(=O)O1 + [H] | 107.6
- O-H: [O]CC1CC(O)OC1=O + [H] | 107.0
- C-O: O=C1O[CH]CC1CO + [OH] | 101.2
- C-H: O=C1OC(O)[CH]C1CO + [H] | 100.4
- C-H: O=C1O[C](O)CC1CO + [H] | 98.0
- C-O: [CH2]C1CC(O)OC1=O + [OH] | 96.5
- C-H: O=C1OC(O)CC1[CH]O + [H] | 96.0
- C-H: O=C1OC(O)C[C]1CO + [H] | 93.8
- C-C: O=C1[CH]CC(O)O1 + [CH2]O | 84.0